Reaction enthalpies from bond strengths, computed (gas phase, 298.15 K, bond dissociation enthalpies in kJ/mol, ±2 kJ/mol):

COC(=O)C1CCC(=O)CC1 + O (water) → O=C1CCC(C(=O)O)CC1 + CO (methanol): ΔH 21.2 kJ/mol
  broken: C-O in COC(=O)C1CCC(=O)CC1 419.9, O-H in O (water) 496.4
  formed: C-O in O=C1CCC(C(=O)O)CC1 457.0, O-H in CO (methanol) 438.1

CCCOC(=O)CC(C)=O + S (hydrogen sulfide) → CC(=O)CS + CCCOC=O: ΔH 41.4 kJ/mol
  broken: C-C in CCCOC(=O)CC(C)=O 360.3, S-H in S (hydrogen sulfide) 380.5
  formed: C-S in CC(=O)CS 285.9, C-H in CCCOC=O 413.5

CCCC(=O)C=CCOC(C)=O + [H][H] (hydrogen) → CCCC(=O)C=CCOC=O + C (methane): ΔH -23.3 kJ/mol
  broken: C-C in CCCC(=O)C=CCOC(C)=O 394.1, H-H in [H][H] (hydrogen) 435.4
  formed: C-H in CCCC(=O)C=CCOC=O 414.8, C-H in C (methane) 438.0

ON=Cc1nnc(Cl)o1 + S (hydrogen sulfide) → Sc1nnc(Cl)o1 + C=NO: ΔH 41.2 kJ/mol
  broken: C-C in ON=Cc1nnc(Cl)o1 501.0, S-H in S (hydrogen sulfide) 380.5
  formed: C-S in Sc1nnc(Cl)o1 399.9, C-H in C=NO 440.4